Computed positions (Å), relaxed molecules. Atoms in the order of the SMILES, hydrogens last

Positions:
C1 1.830 -0.188 -3.631
S2 0.977 0.928 -2.511
C3 0.813 -0.161 -1.134
O4 1.222 -1.299 -1.136
C5 0.124 0.473 0.019
C6 -0.097 -0.230 1.127
C7 -0.772 0.355 2.332
O8 -1.246 1.635 2.186
N9 -1.936 -0.584 2.662
O10 -3.051 -0.208 2.337
O11 -1.654 -1.646 3.180
H12 2.009 0.365 -4.548
H13 1.213 -1.058 -3.827
H14 2.772 -0.501 -3.189
H15 -0.176 1.510 -0.061
H16 0.226 -1.262 1.194
H17 -0.127 0.301 3.206
H18 -2.128 1.568 1.795

SMILES: CSC(=O)/C=C/[C@@H](O)[N+](=O)[O-]


Positions:
C1 -0.173 -7.382 1.383
C2 -0.262 -6.255 0.678
C3 -1.353 -5.238 0.842
C4 -0.812 -3.912 1.286
C5 -0.924 -2.774 0.585
C6 -0.382 -1.503 1.014
C7 -0.517 -0.361 0.313
C8 0.029 0.909 0.730
C9 -0.144 2.029 0.017
O10 0.303 3.231 0.482
C11 0.601 4.196 -0.449
C12 0.493 5.517 -0.025
C13 0.811 6.541 -0.903
C14 1.232 6.257 -2.199
C15 1.342 4.933 -2.607
C16 1.033 3.893 -1.734
H17 0.640 -8.078 1.234
H18 -0.918 -7.635 2.126
H19 0.502 -6.023 -0.056
H20 -2.075 -5.612 1.572
H21 -1.883 -5.104 -0.103
H22 -0.279 -3.898 2.232
H23 -1.452 -2.789 -0.364
H24 0.160 -1.486 1.954
H25 -1.065 -0.383 -0.624
H26 0.590 0.960 1.654
H27 -0.692 2.059 -0.918
H28 0.161 5.715 0.983
H29 0.726 7.568 -0.575
H30 1.476 7.058 -2.882
H31 1.680 4.701 -3.607
H32 1.151 2.865 -2.043

SMILES: C=CC/C=C/C=C/C=C/Oc1ccccc1


Positions:
O1 -0.729 1.195 -1.134
C2 -1.142 0.606 -0.168
C3 -1.688 1.249 1.053
C4 -1.780 2.573 1.106
C5 -2.320 3.300 2.292
F6 -3.436 3.967 1.974
F7 -1.438 4.200 2.738
F8 -2.615 2.488 3.307
O9 -1.180 -0.730 -0.048
C10 -0.645 -1.468 -1.167
C11 0.841 -1.627 -1.037
C12 1.725 -0.769 -1.682
C13 3.091 -0.962 -1.507
N14 3.615 -1.927 -0.747
C15 2.756 -2.743 -0.132
C16 1.377 -2.637 -0.245
H17 -1.997 0.613 1.870
H18 -1.466 3.189 0.275
H19 -1.144 -2.432 -1.118
H20 -0.910 -0.957 -2.089
H21 1.356 0.039 -2.296
H22 3.800 -0.309 -2.000
H23 3.196 -3.522 0.478
H24 0.733 -3.333 0.276

SMILES: O=C(/C=C/C(F)(F)F)OCc1ccncc1


Positions:
O1 -0.542 -2.094 0.583
N2 0.157 -1.440 1.359
O3 0.809 -1.926 2.280
Si4 0.210 0.401 1.183
C5 -0.575 0.841 -0.444
C6 -0.032 0.126 -1.670
Cl7 1.743 0.323 -1.802
H8 -0.603 0.870 2.312
H9 1.621 0.752 1.339
H10 -1.645 0.632 -0.367
H11 -0.470 1.922 -0.568
H12 -0.452 0.531 -2.585
H13 -0.222 -0.941 -1.620

SMILES: O=[N+]([O-])[SiH2]CCCl


Positions:
C1 2.505 -2.601 -1.065
O2 1.265 -3.115 -0.617
C3 0.452 -2.227 -0.004
C4 0.674 -0.928 0.224
C5 -0.338 -0.089 0.936
O6 0.212 0.419 2.155
C7 -0.854 1.115 0.131
C8 -1.547 0.605 -1.129
C9 -1.868 1.871 0.989
C10 0.288 2.055 -0.249
H11 3.023 -3.426 -1.541
H12 2.354 -1.793 -1.782
H13 3.095 -2.230 -0.225
H14 -0.471 -2.703 0.300
H15 1.599 -0.450 -0.070
H16 -1.210 -0.717 1.166
H17 0.679 -0.306 2.577
H18 -0.848 0.089 -1.787
H19 -2.353 -0.089 -0.881
H20 -1.981 1.440 -1.679
H21 -2.685 1.213 1.291
H22 -2.294 2.699 0.422
H23 -1.402 2.268 1.887
H24 0.829 2.384 0.636
H25 0.990 1.576 -0.931
H26 -0.114 2.935 -0.754

SMILES: CO/C=C/[C@@H](O)C(C)(C)C


Positions:
C1 -1.813 -3.026 0.880
C2 -1.552 -1.895 0.555
C3 -1.186 -0.539 0.154
C4 0.291 -0.475 -0.257
C5 1.206 -0.762 0.933
O6 1.372 0.501 1.604
C7 1.155 1.521 0.744
O8 1.255 2.669 1.045
C9 0.785 0.928 -0.614
C10 -0.128 1.816 -1.424
F11 -1.194 2.225 -0.734
F12 0.511 2.894 -1.865
F13 -0.582 1.150 -2.499
H14 -2.064 -4.017 1.166
H15 -1.823 -0.227 -0.673
H16 -1.377 0.150 0.979
H17 0.467 -1.182 -1.065
H18 2.187 -1.117 0.615
H19 0.777 -1.460 1.643
H20 1.712 0.844 -1.186

SMILES: C#CC[C@@H]1COC(=O)[C@@H]1C(F)(F)F


Positions:
O1 0.860 -2.380 0.501
C2 0.265 -1.173 0.172
C3 0.922 -0.670 -1.068
C4 1.339 0.573 -1.310
C5 1.252 1.777 -0.455
C6 -0.035 2.419 -0.153
O7 0.670 1.678 0.844
O8 -1.134 -1.393 -0.187
C9 -1.998 -1.261 0.819
F10 -2.106 0.001 1.251
F11 -3.191 -1.660 0.418
F12 -1.652 -1.993 1.897
H13 0.548 -2.651 1.367
H14 0.291 -0.454 0.985
H15 1.053 -1.428 -1.829
H16 1.807 0.761 -2.270
H17 2.125 2.419 -0.488
H18 -0.072 3.486 0.014
H19 -0.942 1.947 -0.509

SMILES: O[C@@H](/C=C\[C@H]1CO1)OC(F)(F)F


Positions:
C1 0.006 -1.824 1.719
O2 -1.176 -2.306 1.098
C3 -1.241 -2.019 -0.257
S4 -1.536 -0.254 -0.623
C5 0.110 0.269 -1.002
O6 1.070 -0.458 -1.052
C7 0.212 1.763 -1.265
C8 0.849 2.483 -0.099
F9 2.099 2.084 0.119
F10 0.163 2.287 1.033
F11 0.877 3.800 -0.326
H12 0.894 -2.202 1.210
H13 -0.017 -2.179 2.743
H14 0.031 -0.732 1.716
H15 -0.324 -2.284 -0.788
H16 -2.095 -2.553 -0.661
H17 -0.768 2.206 -1.430
H18 0.842 1.920 -2.137

SMILES: COCSC(=O)CC(F)(F)F